Geometry (computed, gas phase, Å, at the energy minimum):

**C1C[C@H]2NCSC[C@@H]2CS1, C7H13NS2**

Rotational constants (GHz): 2.102, 0.640, 0.517

23
C1C[C@H]2NCSC[C@@H]2CS1
H -0.531 2.181 0.675
S -2.485 -1.643 -0.475
C 2.211 1.219 0.568
H -1.052 1.502 2.215
H 0.393 -2.212 -0.594
N 0.166 -1.433 -1.202
C -0.357 1.368 1.385
H 0.170 0.627 -1.195
C -2.051 -0.056 0.267
C 0.365 -0.181 -0.476
H 2.435 -0.282 -0.955
H -2.714 0.078 1.122
S 1.294 1.543 2.088
H 2.042 -0.916 0.644
H 3.264 1.231 0.845
C -1.161 -1.606 -1.729
H 2.042 2.041 -0.131
H -2.268 0.742 -0.449
H -0.405 -0.775 1.440
H -1.228 -2.547 -2.269
C -0.591 0.019 0.710
H -1.371 -0.791 -2.422
C 1.830 -0.109 -0.063

**NCC1C=CCC=C1, C7H11N**

Rotational constants (GHz): 3.272, 1.737, 1.534

19
NCC1C=CCC=C1
C -1.379 -0.091 -1.560
H 1.086 0.429 2.477
H -2.831 0.344 0.053
C 1.345 0.341 1.420
H 1.581 1.617 -0.144
H 2.370 -0.031 1.374
C 0.408 -0.700 0.766
C -1.814 0.021 -0.131
H 0.552 -1.633 1.325
H 0.372 2.030 0.847
H 1.783 -1.330 -0.843
N 1.318 1.671 0.833
C -1.022 -0.272 0.901
H -1.407 -0.176 1.910
H 0.367 -0.818 -2.708
C 0.007 -0.639 -1.702
H -2.083 -0.723 -2.109
C 0.791 -0.929 -0.664
H -1.442 0.889 -2.045